# Calculated electron affinities of radicals (isolated molecules, 298.15 K, from a machine-learned potential, ±3 kJ/mol)

| radical | anion | electron affinity (kJ/mol) |
| --- | --- | --- |
| [O]C(c1ccccc1)c1ccnnc1CCCc1ccccc1 | [O-]C(c1ccccc1)c1ccnnc1CCCc1ccccc1 | 294.1 |